Bond lengths and angles (computed, gas phase, atoms numbered as in the SMILES, hydrogens last)

CS[C@@H]1OCC[C@H](OCc2nnns2)[C@@H]1C(C)=O:

| bond | length (Å) |
| --- | --- |
| C1-S2 | 1.804 |
| S2-C3 | 1.823 |
| C3-O4 | 1.409 |
| O4-C5 | 1.428 |
| C5-C6 | 1.517 |
| C6-C7 | 1.523 |
| C7-O8 | 1.430 |
| O8-C9 | 1.410 |
| C9-C10 | 1.502 |
| C10:N11 | 1.311 |
| N11:N12 | 1.357 |
| N12:N13 | 1.278 |
| N13:S14 | 1.680 |
| C7-C15 | 1.522 |
| C15-C16 | 1.522 |
| C16-C17 | 1.505 |
| C16=O18 | 1.211 |
| C15-C3 | 1.535 |
| S14:C10 | 1.696 |

| angle | value (degrees) |
| --- | --- |
| C1-S2-C3 | 96.4 |
| S2-C3-O4 | 113.2 |
| S2-C3-C15 | 112.8 |
| O4-C3-C15 | 110.4 |
| C3-O4-C5 | 113.3 |
| O4-C5-C6 | 111.0 |
| C5-C6-C7 | 110.1 |
| C6-C7-O8 | 109.6 |
| C6-C7-C15 | 109.2 |
| O8-C7-C15 | 108.3 |
| C7-O8-C9 | 114.1 |
| O8-C9-C10 | 110.6 |
| C9-C10-N11 | 122.9 |
| C9-C10-S14 | 125.6 |

CS[C@@H]1OCC[C@H]1NC(=O)CN(C)c1cccnn1:

| bond | length (Å) |
| --- | --- |
| C1-S2 | 1.805 |
| S2-C3 | 1.823 |
| C3-O4 | 1.408 |
| O4-C5 | 1.437 |
| C5-C6 | 1.526 |
| C6-C7 | 1.522 |
| C7-N8 | 1.450 |
| N8-C9 | 1.352 |
| C9=O10 | 1.224 |
| C9-C11 | 1.524 |
| C11-N12 | 1.456 |
| N12-C13 | 1.453 |
| N12-C14 | 1.367 |
| C14:C15 | 1.414 |
| C15:C16 | 1.367 |
| C16:C17 | 1.400 |
| C17:N18 | 1.321 |
| N18:N19 | 1.334 |
| C7-C3 | 1.532 |
| N19:C14 | 1.341 |

| angle | value (degrees) |
| --- | --- |
| C1-S2-C3 | 97.3 |
| S2-C3-O4 | 110.1 |
| S2-C3-C7 | 112.3 |
| O4-C3-C7 | 105.6 |
| C3-O4-C5 | 110.3 |
| O4-C5-C6 | 106.1 |
| C5-C6-C7 | 102.3 |
| C6-C7-N8 | 110.3 |
| C6-C7-C3 | 101.0 |
| N8-C7-C3 | 110.3 |
| C7-N8-C9 | 120.4 |
| N8-C9-O10 | 123.8 |
| N8-C9-C11 | 114.1 |
| O10-C9-C11 | 122.0 |

CS[C@@H]1OCC[C@@]2(Cl)SCCCC[C@@]12N:

| bond | length (Å) |
| --- | --- |
| C1-S2 | 1.802 |
| S2-C3 | 1.795 |
| C3-O4 | 1.421 |
| O4-C5 | 1.419 |
| C5-C6 | 1.518 |
| C6-C7 | 1.530 |
| C7-Cl8 | 1.816 |
| C7-S9 | 1.818 |
| S9-C10 | 1.806 |
| C10-C11 | 1.524 |
| C11-C12 | 1.526 |
| C12-C13 | 1.534 |
| C13-C14 | 1.540 |
| C14-N15 | 1.455 |
| C14-C3 | 1.546 |
| C14-C7 | 1.570 |

| angle | value (degrees) |
| --- | --- |
| C1-S2-C3 | 97.2 |
| S2-C3-O4 | 108.3 |
| S2-C3-C14 | 111.2 |
| O4-C3-C14 | 111.0 |
| C3-O4-C5 | 110.6 |
| O4-C5-C6 | 110.0 |
| C5-C6-C7 | 111.1 |
| C6-C7-Cl8 | 106.2 |
| C6-C7-S9 | 106.1 |
| C6-C7-C14 | 110.9 |
| Cl8-C7-S9 | 109.2 |
| Cl8-C7-C14 | 108.8 |
| S9-C7-C14 | 115.3 |
| C7-S9-C10 | 103.2 |

CS[C@@H]1OCC[C@@]2(Cl)SCCCC[C@]12N:

| bond | length (Å) |
| --- | --- |
| C1-S2 | 1.803 |
| S2-C3 | 1.819 |
| C3-O4 | 1.415 |
| O4-C5 | 1.422 |
| C5-C6 | 1.516 |
| C6-C7 | 1.531 |
| C7-Cl8 | 1.804 |
| C7-S9 | 1.817 |
| S9-C10 | 1.807 |
| C10-C11 | 1.534 |
| C11-C12 | 1.527 |
| C12-C13 | 1.531 |
| C13-C14 | 1.528 |
| C14-N15 | 1.464 |
| C14-C3 | 1.551 |
| C14-C7 | 1.564 |

| angle | value (degrees) |
| --- | --- |
| C1-S2-C3 | 96.2 |
| S2-C3-O4 | 112.3 |
| S2-C3-C14 | 116.3 |
| O4-C3-C14 | 111.0 |
| C3-O4-C5 | 112.5 |
| O4-C5-C6 | 110.8 |
| C5-C6-C7 | 111.6 |
| C6-C7-Cl8 | 107.6 |
| C6-C7-S9 | 105.5 |
| C6-C7-C14 | 110.3 |
| Cl8-C7-S9 | 109.4 |
| Cl8-C7-C14 | 111.0 |
| S9-C7-C14 | 112.7 |
| C7-S9-C10 | 105.6 |

CS[C@@H]1OCC[C@]2(Cl)SCCCC[C@]12N:

| bond | length (Å) |
| --- | --- |
| C1-S2 | 1.801 |
| S2-C3 | 1.803 |
| C3-O4 | 1.411 |
| O4-C5 | 1.421 |
| C5-C6 | 1.512 |
| C6-C7 | 1.534 |
| C7-Cl8 | 1.839 |
| C7-S9 | 1.806 |
| S9-C10 | 1.809 |
| C10-C11 | 1.521 |
| C11-C12 | 1.525 |
| C12-C13 | 1.530 |
| C13-C14 | 1.550 |
| C14-N15 | 1.458 |
| C14-C3 | 1.557 |
| C14-C7 | 1.558 |

| angle | value (degrees) |
| --- | --- |
| C1-S2-C3 | 97.7 |
| S2-C3-O4 | 108.2 |
| S2-C3-C14 | 111.2 |
| O4-C3-C14 | 113.4 |
| C3-O4-C5 | 110.2 |
| O4-C5-C6 | 109.6 |
| C5-C6-C7 | 112.5 |
| C6-C7-Cl8 | 105.9 |
| C6-C7-S9 | 104.6 |
| C6-C7-C14 | 111.8 |
| Cl8-C7-S9 | 108.8 |
| Cl8-C7-C14 | 108.1 |
| S9-C7-C14 | 117.1 |
| C7-S9-C10 | 107.9 |

CS[C@@H]1OCC[C@@]2(NC(C)=O)OCO[C@H]12:

| bond | length (Å) |
| --- | --- |
| C1-S2 | 1.803 |
| S2-C3 | 1.815 |
| C3-O4 | 1.418 |
| O4-C5 | 1.434 |
| C5-C6 | 1.530 |
| C6-C7 | 1.511 |
| C7-N8 | 1.445 |
| N8-C9 | 1.369 |
| C9-C10 | 1.510 |
| C9=O11 | 1.215 |
| C7-O12 | 1.422 |
| O12-C13 | 1.427 |
| C13-O14 | 1.430 |
| O14-C15 | 1.412 |
| C15-C3 | 1.517 |
| C15-C7 | 1.515 |

| angle | value (degrees) |
| --- | --- |
| C1-S2-C3 | 97.1 |
| S2-C3-O4 | 114.1 |
| S2-C3-C15 | 116.4 |
| O4-C3-C15 | 105.0 |
| C3-O4-C5 | 115.0 |
| O4-C5-C6 | 113.1 |
| C5-C6-C7 | 106.4 |
| C6-C7-N8 | 113.6 |
| C6-C7-O12 | 115.8 |
| C6-C7-C15 | 107.8 |
| N8-C7-O12 | 110.4 |
| N8-C7-C15 | 109.0 |
| O12-C7-C15 | 99.0 |
| C7-N8-C9 | 126.4 |